## Isomers (computed, isolated molecules, 298.15 K)

### C12H10BrN (±0.03 eV)

isomer: enthalpy above the lowest of these (eV)
Brc1ccc2ccc(C3CC3)cc2n1: 0.875
Brc1ccc(Cc2ccccc2)cn1: 0.377
Nc1ccc(-c2ccc(Br)cc2)cc1: 0.007
Brc1cnccc1Cc1ccccc1: 0.385
N#Cc1ccc(/C(=C/Br)C2CC2)cc1: 1.872
Brc1ccncc1Cc1ccccc1: 0.397
Nc1ccc(-c2cccc(Br)c2)cc1: 0.000
Brc1cccnc1Cc1ccccc1: 0.353
Brc1ccc2ccc(C3CC3)nc2c1: 0.792
C#CCC[C@H](Br)c1ccc(C#N)cc1: 2.080
Brc1cncc(Cc2ccccc2)c1: 0.440
Brc1cccc(Cc2ccccc2)n1: 0.286

### C18H32N2 (±0.013 eV)

C1CC[C@H](CNC2C[C@H]3CNC[C@@H]3C2)[C@@H]2CCC[C@H]2C1: 0.085
C1CC[C@H](CNC2C[C@H]3CNC[C@@H]3C2)[C@H]2CCC[C@@H]2C1: 0.016
C1CC[C@H](CNC2C[C@H]3CNC[C@@H]3C2)[C@@H]2CCC[C@@H]2C1: 0.156
C1CC[C@H](CNC2C[C@@H]3CNC[C@H]3C2)[C@H]2CCC[C@@H]2C1: 0.000

### C6H6F4O (±0.02 eV)

FCC1=C[C@H](OC(F)(F)F)C1: 1.013
F/C=C\[C@H]1C[C@H]1OC(F)(F)F: 1.067
F[C@H]1C[C@H]1/C=C\OC(F)(F)F: 1.100
C=C(CO/C=C\F)C(F)(F)F: 1.326
FC1=CCC[C@H]1OC(F)(F)F: 0.000
FC[C@H]1C=C(OC(F)(F)F)C1: 0.962

### C11H15NO2S (±0.011 eV)

C/N=C(\CCc1ccccc1)S(C)(=O)=O: 0.000
C/N=C(/CCc1ccccc1)S(C)(=O)=O: 0.185